Electron affinities of radicals (calculated, isolated molecules, 298.15 K, from a machine-learned potential, ±2 kJ/mol)

radical,anion,electron affinity (kJ/mol)
CC(C)c1ccnc([NH])n1,CC(C)c1ccnc([NH-])n1,234
CC(C)c1ccnc(C([O])=O)n1,CC(C)c1ccnc(C(=O)[O-])n1,346